Calculated geometry (gas phase, Å, at the energy minimum)

CO/C(Cc1ccc(Cl)cc1)=N/CF, C10H11ClFNO

25
C10H11ClFNO
C -1.40 0.29 -0.42
Cl 3.81 3.31 -0.13
C 0.34 -2.00 -1.16
H -0.00 1.03 1.78
C 1.69 2.04 0.95
H -1.69 0.13 -1.46
F -0.26 -1.48 -2.31
H -0.95 -2.46 2.47
C 0.49 1.35 0.87
H -2.18 0.84 0.08
H 2.25 2.49 -2.36
C 0.55 1.47 -1.52
H 0.12 1.24 -2.49
O -2.04 -1.09 1.36
H -2.64 -2.14 2.97
H 2.14 2.26 1.90
H 1.22 -1.39 -0.95
C -0.09 1.05 -0.36
C -1.97 -2.29 2.13
H -2.28 -3.14 1.53
C 1.75 2.17 -1.46
N -0.53 -2.04 -0.03
C -1.26 -1.05 0.26
H 0.63 -3.02 -1.42
C 2.31 2.45 -0.22

Rotational constants (GHz): 1.163, 0.308, 0.273

CO/C(Cc1ccc(Cl)cc1)=N\CF, C10H11ClFNO

25
C10H11ClFNO
O -1.96 0.72 0.50
C 2.26 -1.32 -2.21
F -2.44 -1.47 3.76
C -0.92 0.44 1.32
N -1.11 -0.27 2.36
H -1.52 2.61 -0.25
C 0.46 0.92 0.98
H 1.83 1.86 -1.18
C 1.59 -1.99 -1.20
H 1.05 0.80 1.88
C 1.76 0.78 -1.18
H 0.45 1.98 0.72
Cl 2.98 -2.23 -3.50
C 1.09 0.13 -0.15
C 2.36 0.06 -2.22
C -1.76 1.61 -0.60
H -2.80 -1.37 1.79
C 1.01 -1.26 -0.17
H -2.71 1.64 -1.12
H 1.53 -3.07 -1.21
H 0.49 -1.77 0.63
H -0.99 1.25 -1.27
H -3.13 0.10 2.74
C -2.44 -0.73 2.60
H 2.88 0.56 -3.02

Rotational constants (GHz): 1.223, 0.256, 0.232

O/N=C/c1nn[nH]c1C(F)(F)F, C4H3F3N4O

15
C4H3F3N4O
N -1.25 -2.46 -0.22
O -0.76 3.20 -0.87
N -0.29 1.96 -0.45
C 0.26 -0.90 0.26
N -1.73 -1.32 -0.63
H -2.08 1.25 -1.21
C 1.54 -0.38 0.81
F 2.29 0.20 -0.13
C -0.83 -0.33 -0.35
F 2.25 -1.40 1.31
F 1.36 0.50 1.79
H -0.05 3.80 -0.62
H 0.49 -2.96 0.71
C -1.14 1.05 -0.72
N -0.06 -2.21 0.32

Rotational constants (GHz): 1.163, 0.878, 0.548